**Calculated conformers (isolated molecules, atoms numbered as in the SMILES, hydrogens last, from a machine-learned potential, ±0.4 kJ/mol)**

COc1ccc(CC(=O)C[C@@H](O)Cl)cc1:

conformer,shape,energy above the lowest (kJ/mol)
1,C1-O2-C3-C4 -2°; C5-C6-C7-C8 112°; C6-C7-C8-O9 123°; C7-C8-C10-C11 -135°; C8-C10-C11-O12 -60°; hydrogen bond O12-H···O9 1.91 Å,0.00
2,C1-O2-C3-C4 179°; C5-C6-C7-C8 107°; C6-C7-C8-O9 123°; C7-C8-C10-C11 -133°; C8-C10-C11-O12 -60°; hydrogen bond O12-H···O9 1.92 Å,0.23
3,C1-O2-C3-C4 -179°; C5-C6-C7-C8 89°; C6-C7-C8-O9 0°; C7-C8-C10-C11 -130°; C8-C10-C11-O12 -61°; hydrogen bond O12-H···O9 1.91 Å,4.72
4,C1-O2-C3-C4 -180°; C5-C6-C7-C8 119°; C6-C7-C8-O9 111°; C7-C8-C10-C11 154°; C8-C10-C11-O12 169°,11.62
5,C1-O2-C3-C4 -179°; C5-C6-C7-C8 110°; C6-C7-C8-O9 103°; C7-C8-C10-C11 160°; C8-C10-C11-O12 62°; hydrogen bond O12-H···O9 1.98 Å,12.97

COc1ccc(CC(=O)C[C@@H](O)F)cc1:

conformer,shape,energy above the lowest (kJ/mol)
1,C1-O2-C3-C4 -1°; C5-C6-C7-C8 111°; C6-C7-C8-O9 123°; C7-C8-C10-C11 -139°; C8-C10-C11-O12 -58°; hydrogen bond O12-H···O9 1.91 Å,0.00
2,C1-O2-C3-C4 0°; C5-C6-C7-C8 -70°; C6-C7-C8-O9 122°; C7-C8-C10-C11 -135°; C8-C10-C11-O12 -59°; hydrogen bond O12-H···O9 1.91 Å,0.16
3,C1-O2-C3-C4 0°; C5-C6-C7-C8 60°; C6-C7-C8-O9 -108°; C7-C8-C10-C11 -148°; C8-C10-C11-O12 -57°; hydrogen bond O12-H···O9 1.91 Å,0.48
4,C1-O2-C3-C4 -180°; C5-C6-C7-C8 94°; C6-C7-C8-O9 9°; C7-C8-C10-C11 -140°; C8-C10-C11-O12 -58°; hydrogen bond O12-H···O9 1.90 Å,4.90

COc1ccc(CC(=O)C[C@@H](O)NC(C)=O)cc1:

conformer,shape,energy above the lowest (kJ/mol)
1,C1-O2-C3-C4 0°; C5-C6-C7-C8 67°; C6-C7-C8-O9 -119°; C7-C8-C10-C11 104°; C8-C10-C11-O12 -62°; hydrogen bond O12-H···O16 2.13 Å; hydrogen bond N13-H···O9 2.14 Å,0.00
2,C1-O2-C3-C4 -180°; C5-C6-C7-C8 72°; C6-C7-C8-O9 -8°; C7-C8-C10-C11 -109°; C8-C10-C11-O12 -180°; hydrogen bond O12-H···O16 2.03 Å; hydrogen bond N13-H···O9 2.13 Å,12.22
3,C1-O2-C3-C4 0°; C5-C6-C7-C8 -37°; C6-C7-C8-O9 112°; C7-C8-C10-C11 -42°; C8-C10-C11-O12 -43°; hydrogen bond O12-H···O16 2.11 Å,13.26
4,C1-O2-C3-C4 0°; C5-C6-C7-C8 74°; C6-C7-C8-O9 -123°; C7-C8-C10-C11 155°; C8-C10-C11-O12 64°; hydrogen bond O12-H···O9 1.98 Å,13.39
5,C1-O2-C3-C4 -178°; C5-C6-C7-C8 118°; C6-C7-C8-O9 103°; C7-C8-C10-C11 157°; C8-C10-C11-O12 63°; hydrogen bond O12-H···O9 1.98 Å,14.49

COc1ccc(CC(=O)C[C@@H](O)[SiH3])cc1:

conformer,shape,energy above the lowest (kJ/mol)
1,C1-O2-C3-C4 1°; C5-C6-C7-C8 -67°; C6-C7-C8-O9 101°; C7-C8-C10-C11 171°; C8-C10-C11-O12 62°; hydrogen bond O12-H···O9 2.10 Å,0.00
2,C1-O2-C3-C4 -179°; C5-C6-C7-C8 106°; C6-C7-C8-O9 118°; C7-C8-C10-C11 179°; C8-C10-C11-O12 61°; hydrogen bond O12-H···O9 2.14 Å,0.82
3,C1-O2-C3-C4 -180°; C5-C6-C7-C8 106°; C6-C7-C8-O9 110°; C7-C8-C10-C11 123°; C8-C10-C11-O12 66°; hydrogen bond O12-H···O9 2.00 Å,3.57
4,C1-O2-C3-C4 -178°; C5-C6-C7-C8 108°; C6-C7-C8-O9 124°; C7-C8-C10-C11 -165°; C8-C10-C11-O12 -62°; hydrogen bond O12-H···O9 2.06 Å,7.29
5,C1-O2-C3-C4 0°; C5-C6-C7-C8 110°; C6-C7-C8-O9 127°; C7-C8-C10-C11 -165°; C8-C10-C11-O12 -62°; hydrogen bond O12-H···O9 2.07 Å,7.33

CP(C)[C@@H](O)CC(=O)CC#N:

conformer,shape,energy above the lowest (kJ/mol)
1,C1-P2-C4-O5 53°; P2-C4-O5-H19 -167°; P2-C4-C6-C7 177°; C4-C6-C7-O8 -3°; C6-C7-C9-C10 30°; hydrogen bond O5-H···O8 2.18 Å,0.00
2,C1-P2-C4-O5 173°; P2-C4-O5-H19 55°; P2-C4-C6-C7 -170°; C4-C6-C7-O8 126°; C6-C7-C9-C10 -39°,2.58
3,C1-P2-C4-O5 54°; P2-C4-O5-H19 -169°; P2-C4-C6-C7 175°; C4-C6-C7-O8 3°; C6-C7-C9-C10 179°; hydrogen bond O5-H···O8 2.15 Å,3.34
4,C1-P2-C4-O5 169°; P2-C4-O5-H19 -170°; P2-C4-C6-C7 -177°; C4-C6-C7-O8 -2°; C6-C7-C9-C10 35°; hydrogen bond O5-H···O8 2.17 Å,3.82
5,C1-P2-C4-O5 164°; P2-C4-O5-H19 87°; P2-C4-C6-C7 -60°; C4-C6-C7-O8 -66°; C6-C7-C9-C10 34°; hydrogen bond O5-H···O8 2.05 Å,3.85

CP(C)[C@@H](O)CC(=O)CC1CC1:

conformer,shape,energy above the lowest (kJ/mol)
1,C1-P2-C4-O5 -48°; P2-C4-O5-H20 -176°; P2-C4-C6-C7 175°; C4-C6-C7-O8 11°; C6-C7-C9-C10 86°; hydrogen bond O5-H···O8 2.04 Å,0.00
2,C1-P2-C4-O5 53°; P2-C4-O5-H20 -176°; P2-C4-C6-C7 175°; C4-C6-C7-O8 12°; C6-C7-C9-C10 -174°; hydrogen bond O5-H···O8 2.03 Å,0.35
3,C1-P2-C4-O5 -51°; P2-C4-O5-H20 168°; P2-C4-C6-C7 170°; C4-C6-C7-O8 51°; C6-C7-C9-C10 67°; hydrogen bond O5-H···O8 1.96 Å,3.64
4,C1-P2-C4-O5 53°; P2-C4-O5-H20 -177°; P2-C4-C6-C7 174°; C4-C6-C7-O8 14°; C6-C7-C9-C10 97°; hydrogen bond O5-H···O8 2.03 Å,4.39
5,C1-P2-C4-O5 62°; P2-C4-O5-H20 81°; P2-C4-C6-C7 -63°; C4-C6-C7-O8 -44°; C6-C7-C9-C10 173°; hydrogen bond O5-H···O8 1.94 Å,6.01